Geometry, calculated (gas phase, Å, at the energy minimum)

**O=C1O[C@H]([N+](=O)[O-])C[C@H]1O, C4H5NO5**

Rotational constants (GHz): 2.646, 1.022, 0.889

15
O=C1O[C@H]([N+](=O)[O-])C[C@H]1O
O -1.044 1.572 1.425
C -0.550 -0.726 -0.509
H -1.006 1.109 -1.685
C -0.604 0.782 -0.735
C 0.611 -0.858 0.460
O 1.335 -2.037 0.237
O 0.689 1.277 -0.561
H 0.278 -0.772 1.497
N -1.513 1.394 0.316
O 2.594 0.555 0.396
C 1.447 0.374 0.142
O -2.663 1.597 -0.030
H -1.493 -1.125 -0.150
H 2.202 -1.926 0.641
H -0.283 -1.215 -1.443

**O=C1O[C@H]([N+](=O)[O-])C[C@@H]1O, C4H5NO5**

Rotational constants (GHz): 2.366, 1.128, 1.032

15
O=C1O[C@H]([N+](=O)[O-])C[C@@H]1O
H -2.274 -0.605 -0.068
C 0.972 -0.546 0.333
O -1.564 1.094 -0.854
O 1.240 1.681 -0.356
H 1.707 -1.315 0.539
C -1.332 -0.066 -0.100
H -0.781 1.654 -0.797
C -0.180 -0.940 -0.588
O -1.548 0.764 2.207
H 0.044 -0.789 -1.641
O 2.845 0.282 -0.788
N 1.766 0.578 -0.316
O 0.417 -0.075 1.515
C -0.913 0.276 1.334
H -0.398 -1.993 -0.420

**O=C1O[C@H]([N+](=O)[O-])C[C@@H]1c1ccccc1, C10H9NO4**

Rotational constants (GHz): 0.967, 0.540, 0.413

24
O=C1O[C@H]([N+](=O)[O-])C[C@@H]1c1ccccc1
H -3.216 0.929 1.512
C 3.173 -0.051 -0.835
H -1.127 -2.005 -0.333
H 3.154 0.938 1.069
H 4.212 0.168 -1.032
C -2.332 0.733 0.916
N -1.406 1.907 1.214
H -0.921 -0.476 2.055
O -2.649 0.721 -0.433
O -1.237 2.125 2.405
H -2.368 -1.310 1.504
H 2.869 -1.101 -2.685
C 1.083 -1.042 -1.508
C 1.241 0.100 0.600
H 0.495 -1.583 -2.237
C 0.481 -0.613 -0.323
C 2.418 -0.763 -1.763
C -1.614 -0.576 1.227
C -1.854 -0.183 -1.110
C -0.985 -0.948 -0.112
O -0.892 2.498 0.289
O -1.920 -0.305 -2.289
H 0.812 0.455 1.526
C 2.581 0.379 0.343

**O=C1O[C@H](c2ccccc2)C[C@H]1C(F)(F)F, C11H9F3O2**

Rotational constants (GHz): 1.095, 0.308, 0.286

25
O=C1O[C@H](c2ccccc2)C[C@H]1C(F)(F)F
C -0.551 1.735 0.655
C -0.463 -3.023 0.250
H 0.685 2.469 -0.945
H -0.474 1.005 1.463
O -2.940 1.674 0.107
F -0.856 4.055 0.384
F -1.517 3.184 2.242
O -1.442 0.724 -1.261
C -0.766 -1.757 -0.248
H 1.512 1.271 0.071
C 0.247 -0.937 -0.733
H 2.887 -3.013 -0.239
C 0.849 -3.477 0.259
C -0.599 3.103 1.286
H -1.791 -1.417 -0.269
C 1.564 -1.401 -0.729
C 1.864 -2.664 -0.237
H 0.302 0.542 -2.286
H -1.257 -3.651 0.627
C -0.032 0.453 -1.254
H 1.081 -4.459 0.646
C 0.560 1.554 -0.367
F 0.588 3.395 1.841
H 2.358 -0.774 -1.116
C -1.807 1.409 -0.149

**O=C1O[C@H](c2ccccc2)C[C@H]1CO, C11H12O3**

Rotational constants (GHz): 1.491, 0.395, 0.380

26
O=C1O[C@H](c2ccccc2)C[C@H]1CO
C 0.371 0.009 -3.138
H 2.937 0.257 2.836
C -0.721 -1.081 0.348
H 1.251 -0.031 -3.764
H -1.198 -0.419 2.352
H -0.814 1.049 -4.593
H -2.767 0.122 -0.899
C -0.788 0.614 -3.604
H 1.066 1.020 0.907
C 0.408 -0.555 -1.865
O 0.498 -1.800 0.614
H -1.528 -1.804 0.452
H -1.358 0.860 1.135
H 1.307 -1.043 -1.516
C 0.705 0.303 1.648
C -1.883 0.093 -1.525
H 0.795 0.036 3.775
C -1.920 0.653 -2.794
O 2.442 -1.413 1.648
C -0.718 -0.511 -1.049
C 1.102 0.784 3.035
H -2.827 1.118 -3.152
O 2.480 1.056 3.123
C -0.770 -0.001 1.438
H 0.580 1.712 3.262
C 1.350 -1.030 1.327

**O=C1O[C@H](c2ccccc2)C[C@@H]1CO, C11H12O3**

Rotational constants (GHz): 1.943, 0.338, 0.321

26
O=C1O[C@H](c2ccccc2)C[C@@H]1CO
H -1.034 1.893 0.472
H -0.987 -1.718 -0.218
C -0.555 -0.715 -0.170
C -0.810 -0.118 1.181
H -0.667 -2.015 2.177
O -1.195 0.077 -1.194
C -0.800 -0.947 2.300
H 1.426 -1.635 -0.199
C -1.159 0.956 3.731
H 2.921 -0.599 -2.604
C -1.181 1.784 2.614
H -0.959 -1.062 4.436
H 1.423 0.135 -0.196
C -1.003 1.252 1.342
C 0.920 -0.753 -0.583
C 0.834 -0.694 -2.101
H -1.342 2.846 2.731
H 2.137 0.975 -2.443
H 0.993 0.365 -4.395
H -1.299 1.373 4.718
C -0.968 -0.412 3.573
C 2.008 -0.047 -2.820
O -0.769 0.707 -3.296
H 0.666 -1.688 -2.526
C -0.439 0.101 -2.312
O 1.839 -0.061 -4.217